## Vibrations of C#CN[C@H](C#C)C(=O)O, C6H5NO2 (calculated, isolated molecules, harmonic)

Frequencies (harmonic, cm-1): 52, 64, 112, 127, 221, 247, 380, 384, 403, 493, 509, 553, 593, 639, 661, 680, 683, 694, 751, 911, 1025, 1074, 1156, 1185, 1283, 1319, 1394, 1491, 1834, 2186, 2202, 3093, 3464, 3475, 3556, 3768
Zero-point energy: 255 kJ/mol
Entropy at 298.15 K (vibrations below 60 cm^-1 counted as 60): 401.4 J/(mol K)
Rotational constants (GHz): 2.234, 1.324, 0.967